**Conformers of O=C(CF)O/N=C\c1ccco1, calculated (gas phase, atoms numbered as in the SMILES, hydrogens last, from a machine-learned potential, ±0.4 kJ/mol)**

conformer,shape,ΔE (kJ/mol)
1,O1-C2-C3-F4 0°; O1-C2-O5-N6 180°; C2-O5-N6-C7 180°; N6-C7-C8-C9 0°,0.00
2,O1-C2-C3-F4 179°; O1-C2-O5-N6 0°; C2-O5-N6-C7 180°; N6-C7-C8-C9 0°,2.59
3,O1-C2-C3-F4 0°; O1-C2-O5-N6 0°; C2-O5-N6-C7 -180°; N6-C7-C8-C9 0°,9.20
4,O1-C2-C3-F4 -120°; O1-C2-O5-N6 -169°; C2-O5-N6-C7 -175°; N6-C7-C8-C9 -1°,11.13

18
O=C(CF)O/N=C\c1ccco1 conformer 1, 0.00 kJ/mol
O -2.087 2.588 -0.350
C -2.089 1.503 0.139
C -3.259 0.878 0.872
F -4.296 1.769 0.871
O -0.956 0.740 0.045
N -1.101 -0.518 0.671
C -0.018 -1.195 0.552
C 1.217 -0.838 -0.094
C 1.705 0.241 -0.778
C 3.038 -0.095 -1.147
C 3.263 -1.344 -0.665
O 2.173 -1.816 -0.022
H -2.980 0.642 1.896
H -3.566 -0.040 0.375
H -0.062 -2.173 1.013
H 1.172 1.149 -0.984
H 3.735 0.511 -1.697
H 4.111 -2.003 -0.697

18
O=C(CF)O/N=C\c1ccco1 conformer 2, 2.59 kJ/mol
O -2.697 0.728 -2.350
C -2.215 0.078 -1.474
C -2.928 -1.116 -0.876
F -2.200 -1.750 0.104
O -1.016 0.269 -0.878
N -0.321 1.385 -1.412
C 0.800 1.503 -0.801
C 1.365 0.702 0.256
C 0.994 -0.401 0.974
C 2.063 -0.663 1.878
C 3.000 0.292 1.647
O 2.599 1.132 0.668
H -3.134 -1.822 -1.678
H -3.867 -0.768 -0.450
H 1.395 2.336 -1.150
H 0.076 -0.947 0.863
H 2.126 -1.456 2.602
H 3.962 0.498 2.078

18
O=C(CF)O/N=C\c1ccco1 conformer 3, 9.20 kJ/mol
O 1.301 -0.482 -3.392
C 1.404 -0.025 -2.302
C 2.540 0.834 -1.788
F 3.463 1.026 -2.774
O 0.521 -0.170 -1.265
N -0.591 -0.967 -1.620
C -1.389 -1.068 -0.622
C -1.297 -0.511 0.705
C -0.422 0.279 1.397
C -0.974 0.443 2.699
C -2.139 -0.254 2.706
O -2.355 -0.842 1.509
H 3.013 0.340 -0.940
H 2.148 1.800 -1.468
H -2.263 -1.671 -0.832
H 0.494 0.685 1.015
H -0.563 1.004 3.518
H -2.891 -0.422 3.454

18
O=C(CF)O/N=C\c1ccco1 conformer 4, 11.13 kJ/mol
O 1.119 3.153 -0.210
C 1.257 2.114 -0.786
C 2.029 1.968 -2.082
F 1.202 1.492 -3.075
O 0.674 1.001 -0.260
N 1.107 -0.197 -0.877
C 0.444 -1.190 -0.410
C -0.609 -1.211 0.571
C -1.265 -0.294 1.345
C -2.214 -1.028 2.112
C -2.068 -2.329 1.752
O -1.101 -2.466 0.819
H 2.373 2.961 -2.359
H 2.863 1.282 -1.960
H 0.739 -2.143 -0.829
H -1.082 0.763 1.358
H -2.910 -0.641 2.833
H -2.557 -3.236 2.056